**Electron affinities of radicals (computed, isolated molecules, 298.15 K, from a machine-learned potential, ±2 kJ/mol)**

radical              anion                 electron affinity (kJ/mol)
C=CN1CCN([O])CC1     C=CN1CCN([O-])CC1     80
[NH]CC1CCN(C=O)C1    [NH-]CC1CCN(C=O)C1    121
CC(=O)CCO[O]         CC(=O)CCO[O-]         169
N#C[C]1CCCC1C#N      N#C[C-]1CCCC1C#N      177
CCCS[CH]C(=O)O       CCCS[CH-]C(=O)O       180
C=C[C](OC=N)C(N)=O   C=C[C-](OC=N)C(N)=O   184
CC(=O)[CH]COO        CC(=O)[CH-]COO        239
[O]Cc1csnc1Cl        [O-]Cc1csnc1Cl        245
[CH2]C(=O)CCOO       [CH2-]C(=O)CCOO       246
COC(C)([O])C(F)(F)F  COC(C)([O-])C(F)(F)F  308
C=CC(OC=N)C([NH])=O  C=CC(OC=N)C([NH-])=O  314